Calculated bond strengths (isolated molecules, 298.15 K, ±0.5 kcal/mol):

C#CCCCNC(C)=O

bond,radicals formed,bond dissociation enthalpy (kcal/mol)
C-C,[C]#C + [CH2]CCNC(C)=O,126.0
C-C,C#C[CH2] + [CH2]CNC(C)=O,80.2
C-C,C#CC[CH2] + [CH2]NC(C)=O,85.1
C-N,C#CCC[CH2] + CC([NH])=O,96.7
C-N,C#CCCC[NH] + C[C]=O,96.4
C-C,C#CCCCN[C]=O + [CH3],88.3
C-H,[C]#CCCCNC(C)=O + [H],132.9
C-H,C#C[CH]CCNC(C)=O + [H],89.2
C-H,C#CC[CH]CNC(C)=O + [H],101.0
C-H,C#CCC[CH]NC(C)=O + [H],92.9
N-H,C#CCCC[N]C(C)=O + [H],107.2
C-H,C#CCCCNC([CH2])=O + [H],99.8

C=CCC(Br)N=O

bond,radicals formed,bond dissociation enthalpy (kcal/mol)
C-C,[CH]=C + [CH2]C(Br)N=O,98.5
C-C,[CH2]C=C + O=N[CH]Br,46.9
C-Br,C=CC[CH]N=O + [Br],38.5
C-N,C=CC[CH]Br + [N]=O,37.3
C-H,[CH]=CCC(Br)N=O + [H],111.4
C-H,C=[C]CC(Br)N=O + [H],108.9
C-H,C=C[CH]C(Br)N=O + [H],85.3
C-H,C=CC[C](Br)N=O + [H],69.7

C=C(C)C1NC1[N+](=O)[O-]

bond,radicals formed,bond dissociation enthalpy (kcal/mol)
C-C,C=[C]C1NC1[N+](=O)[O-] + [CH3],101.5
C-C,C=[C]C + O=[N+]([O-])C1[CH]N1,106.4
C-H,[CH]=C(C)C1NC1[N+](=O)[O-] + [H],114.0
C-H,[CH2]C(=C)C1NC1[N+](=O)[O-] + [H],88.6
C-H,C=C(C)[C]1NC1[N+](=O)[O-] + [H],96.8
N-H,C=C(C)C1[N]C1[N+](=O)[O-] + [H],100.1
C-H,C=C(C)C1N[C]1[N+](=O)[O-] + [H],107.6
C-N,C=C(C)C1[CH]N1 + O=[N+][O-],69.0

CCC(CSC)C(=O)O

bond,radicals formed,bond dissociation enthalpy (kcal/mol)
C-C,[CH3] + [CH2]C(CSC)C(=O)O,90.7
C-C,[CH2]C + CSC[CH]C(=O)O,80.7
C-C,CC[CH]C(=O)O + [CH2]SC,75.0
C-S,[CH2]C(CC)C(=O)O + C[S],73.4
C-S,CCC(C[S])C(=O)O + [CH3],73.9
C-C,CC[CH]CSC + O=[C]O,90.1
C-O,CCC([C]=O)CSC + [OH],109.5
C-H,[CH2]CC(CSC)C(=O)O + [H],101.8
C-H,C[CH]C(CSC)C(=O)O + [H],99.4
C-H,CC[C](CSC)C(=O)O + [H],89.5
C-H,CCC([CH]SC)C(=O)O + [H],92.9
C-H,[CH2]SCC(CC)C(=O)O + [H],94.4
O-H,CCC(CSC)C([O])=O + [H],109.8

C=CCN1C=CC=CC1

bond,radicals formed,bond dissociation enthalpy (kcal/mol)
C-C,[CH]=C + [CH2]N1C=CC=CC1,89.8
C-N,[CH2]C=C + C1=CC[N]C=C1,46.5
C-H,[CH]=CCN1C=CC=CC1 + [H],111.2
C-H,C=[C]CN1C=CC=CC1 + [H],107.6
C-H,C=C[CH]N1C=CC=CC1 + [H],80.5
C-H,C=CCN1[C]=CC=CC1 + [H],107.6
C-H,C=CCN1C=[C]C=CC1 + [H],115.7
C-H,C=CCN1C=C[C]=CC1 + [H],111.1
C-H,C=CCN1C=CC=[C]C1 + [H],112.0
C-H,C=CCN1[CH]C=CC=C1 + [H],67.5

CC1CC(NO)CO1

bond,radicals formed,bond dissociation enthalpy (kcal/mol)
C-C,[CH3] + ONC1C[CH]OC1,86.6
C-N,CC1C[CH]CO1 + [NH]O,70.1
N-O,CC1CC([NH])CO1 + [OH],64.0
C-H,[CH2]C1CC(NO)CO1 + [H],102.9
C-H,C[C]1CC(NO)CO1 + [H],93.4
C-H,CC1[CH]C(NO)CO1 + [H],99.3
C-H,CC1C[C](NO)CO1 + [H],95.5
N-H,CC1CC([N]O)CO1 + [H],81.9
O-H,CC1CC(N[O])CO1 + [H],75.9
C-H,CC1CC(NO)[CH]O1 + [H],94.2

NC(=O)C1C=COC1

bond,radicals formed,bond dissociation enthalpy (kcal/mol)
C-N,[NH2] + O=[C]C1C=COC1,99.6
C-C,N[C]=O + [CH]1C=COC1,69.8
N-H,[NH]C(=O)C1C=COC1 + [H],112.5
C-H,NC(=O)[C]1C=COC1 + [H],77.5
C-H,NC(=O)C1[C]=COC1 + [H],118.8
C-H,NC(=O)C1C=[C]OC1 + [H],116.0
C-H,NC(=O)C1[CH]OC=C1 + [H],94.9

C=CC(OC)OC#N

bond,radicals formed,bond dissociation enthalpy (kcal/mol)
C-C,[CH]=C + CO[CH]OC#N,102.6
C-O,C=C[CH]OC#N + C[O],78.8
C-O,C=CC([O])OC#N + [CH3],86.3
C-O,C=C[CH]OC + N#C[O],54.7
C-O,C=CC([O])OC + [C]#N,109.0
C-H,[CH]=CC(OC)OC#N + [H],111.7
C-H,C=[C]C(OC)OC#N + [H],111.6
C-H,C=C[C](OC)OC#N + [H],89.0
C-H,[CH2]OC(C=C)OC#N + [H],99.0